Computed electron affinities of radicals (isolated molecules, 298.15 K, ±0.5 kcal/mol)

| radical | anion | electron affinity (kcal/mol) |
| --- | --- | --- |
| [S]N1CCCCC1 | [S-]N1CCCCC1 | 30.1 |
| C[C](CCF)C(N)=O | C[C-](CCF)C(N)=O | 36.0 |
| C=Cc1ccc2c(c1SC)[N]CCC2 | C=Cc1ccc2c(c1SC)[N-]CCC2 | 42.7 |
| [CH2]C(=O)C1=CC(c2ccccc2)C1 | [CH2-]C(=O)C1=CC(c2ccccc2)C1 | 49.0 |
| [CH2]C(=O)OCCC(CC=O)C(F)(F)F | [CH2-]C(=O)OCCC(CC=O)C(F)(F)F | 51.3 |
| COCOC(=O)[CH]Br | COCOC(=O)[CH-]Br | 52.0 |
| [NH]c1cc(Br)cc(C(N)=O)c1 | [NH-]c1cc(Br)cc(C(N)=O)c1 | 53.5 |
| CSc1cccc([O])c1 | CSc1cccc([O-])c1 | 55.4 |
| [CH2]C(=O)OCOC(=O)CC#N | [CH2-]C(=O)OCOC(=O)CC#N | 56.5 |
| C#Cc1cc([S])cc(C(C)C)c1 | C#Cc1cc([S-])cc(C(C)C)c1 | 58.6 |
| CC(=O)OCCC([CH]C=O)C(F)(F)F | CC(=O)OCCC([CH-]C=O)C(F)(F)F | 59.3 |
| COc1cccc2c1[N]C(F)=C2 | COc1cccc2cc(F)[n-]c12 | 63.1 |
| CC(CCF)C([NH])=O | CC(CCF)C([NH-])=O | 70.9 |
| CC(=O)OCOC(=O)[CH]C#N | CC(=O)OCOC(=O)[CH-]C#N | 71.9 |
| [NH]C(=O)c1cc(N)cc(Br)c1 | [NH-]C(=O)c1cc(N)cc(Br)c1 | 74.1 |
| [C]#Cc1cc(S)cc(C(C)C)c1 | [C-]#Cc1cc(S)cc(C(C)C)c1 | 76.3 |